Bond dissociation enthalpies (calculated, isolated molecules, 298.15 K, some bonds left out, from a machine-learned potential, ±0.02 eV):

C#Cc1ccc(C=C)nc1

| bond | radicals formed | bond dissociation enthalpy (eV) |
| --- | --- | --- |
| C-C | [C]#C + C=Cc1cc[c]cn1 | 6.095 |
| C-H | [C]#Cc1ccc(C=C)nc1 + [H] (hydrogen atom) | 5.660 |
| C-H | C#Cc1[c]cc(C=C)nc1 + [H] (hydrogen atom) | 4.915 |
| C-C | C#Cc1cc[c]nc1 + [CH]=C (vinyl radical) | 4.910 |
| C-H | C#Cc1c[c]c(C=C)nc1 + [H] (hydrogen atom) | 4.894 |
| C-H | [CH]=Cc1ccc(C#C)cn1 + [H] (hydrogen atom) | 4.832 |
| C-H | C#Cc1[c]nc(C=C)cc1 + [H] (hydrogen atom) | 4.669 |

N#Cc1ccc(C(CO)CO)cc1

| bond | radicals formed | bond dissociation enthalpy (eV) |
| --- | --- | --- |
| C-C | [C]#N + OCC(CO)c1cc[c]cc1 | 5.804 |
| C-H | N#Cc1[c]cc(C(CO)CO)cc1 + [H] (hydrogen atom) | 4.958 |
| C-H | N#Cc1c[c]c(C(CO)CO)cc1 + [H] (hydrogen atom) | 4.885 |
| O-H | N#Cc1ccc(C(C[O])CO)cc1 + [H] (hydrogen atom) | 4.572 |
| C-C | N#Cc1cc[c]cc1 + OC[CH]CO | 4.487 |
| C-O | [CH2]C(CO)c1ccc(C#N)cc1 + [OH] (hydroxyl radical) | 4.099 |
| C-H | N#Cc1ccc(C([CH]O)CO)cc1 + [H] (hydrogen atom) | 4.047 |
| C-H | N#Cc1ccc([C](CO)CO)cc1 + [H] (hydrogen atom) | 3.874 |
| C-C | N#Cc1ccc([CH]CO)cc1 + [CH2]O | 3.286 |

COc1ccc(-c2ccc(CCO)s2)cc1

| bond | radicals formed | bond dissociation enthalpy (eV) |
| --- | --- | --- |
| C-C | COc1cc[c]cc1 + OCCc1cc[c]s1 | 5.396 |
| C-H | COc1ccc(-c2c[c]c(CCO)s2)cc1 + [H] (hydrogen atom) | 4.999 |
| C-H | COc1ccc(-c2[c]cc(CCO)s2)cc1 + [H] (hydrogen atom) | 4.984 |
| C-H | COc1[c]cc(-c2ccc(CCO)s2)cc1 + [H] (hydrogen atom) | 4.881 |
| C-H | COc1c[c]c(-c2ccc(CCO)s2)cc1 + [H] (hydrogen atom) | 4.877 |
| C-C | COc1ccc(-c2cc[c]s2)cc1 + [CH2]CO | 4.743 |
| O-H | COc1ccc(-c2ccc(CC[O])s2)cc1 + [H] (hydrogen atom) | 4.605 |
| C-O | C[O] (methoxy radical) + OCCc1ccc(-c2cc[c]cc2)s1 | 4.428 |
| C-H | [CH2]Oc1ccc(-c2ccc(CCO)s2)cc1 + [H] (hydrogen atom) | 4.231 |
| C-O | [CH2]Cc1ccc(-c2ccc(OC)cc2)s1 + [OH] (hydroxyl radical) | 4.154 |
| C-H | COc1ccc(-c2ccc(C[CH]O)s2)cc1 + [H] (hydrogen atom) | 4.130 |
| C-H | COc1ccc(-c2ccc([CH]CO)s2)cc1 + [H] (hydrogen atom) | 3.711 |
| C-C | [CH2]c1ccc(-c2ccc(OC)cc2)s1 + [CH2]O | 3.097 |
| C-O | [CH3] (methyl radical) + [O]c1ccc(-c2ccc(CCO)s2)cc1 | 2.649 |

N#CCNC(=O)C[N+](=O)[O-]

| bond | radicals formed | bond dissociation enthalpy (eV) |
| --- | --- | --- |
| N-H | N#CC[N]C(=O)C[N+](=O)[O-] + [H] (hydrogen atom) | 4.784 |
| C-C | [C]#N + [CH2]NC(=O)C[N+](=O)[O-] | 4.734 |
| C-N | N#CC[NH] + O=[C]C[N+](=O)[O-] | 4.287 |
| C-H | N#CCNC(=O)[CH][N+](=O)[O-] + [H] (hydrogen atom) | 4.179 |
| C-N | [CH2]C#N + [NH]C(=O)C[N+](=O)[O-] | 3.781 |
| C-C | N#CCN[C]=O + [CH2][N+](=O)[O-] | 3.728 |
| C-H | N#C[CH]NC(=O)C[N+](=O)[O-] + [H] (hydrogen atom) | 3.719 |
| C-N | [CH2]C(=O)NCC#N + O=[N+][O-] | 2.352 |

CN(C)c1cc(CO)oc1O

| bond | radicals formed | bond dissociation enthalpy (eV) |
| --- | --- | --- |
| C-H | CN(C)c1[c]c(CO)oc1O + [H] (hydrogen atom) | 5.175 |
| C-O | CN(C)c1[c]oc(CO)c1 + [OH] (hydroxyl radical) | 4.894 |
| C-C | CN(C)c1c[c]oc1O + [CH2]O | 4.698 |
| O-H | CN(C)c1cc(C[O])oc1O + [H] (hydrogen atom) | 4.627 |
| C-N | C[N]C + OCc1c[c]c(O)o1 | 4.394 |
| C-H | [CH2]N(C)c1cc(CO)oc1O + [H] (hydrogen atom) | 3.958 |
| C-H | CN(C)c1cc([CH]O)oc1O + [H] (hydrogen atom) | 3.604 |
| C-O | [CH2]c1cc(N(C)C)c(O)o1 + [OH] (hydroxyl radical) | 3.312 |
| C-N | [CH3] (methyl radical) + C[N]c1cc(CO)oc1O | 2.697 |
| O-H | CN(C)c1cc(CO)oc1[O] + [H] (hydrogen atom) | 2.486 |

OCC(Cl)C1CC1

| bond | radicals formed | bond dissociation enthalpy (eV) |
| --- | --- | --- |
| C-H | OCC(Cl)C1[CH]C1 + [H] (hydrogen atom) | 4.733 |
| O-H | [O]CC(Cl)C1CC1 + [H] (hydrogen atom) | 4.653 |
| C-H | OCC(Cl)[C]1CC1 + [H] (hydrogen atom) | 4.644 |
| C-C | OC[CH]Cl + [CH]1CC1 | 4.319 |
| C-H | OC[C](Cl)C1CC1 + [H] (hydrogen atom) | 4.176 |
| C-O | [OH] (hydroxyl radical) + [CH2]C(Cl)C1CC1 | 4.144 |
| C-H | O[CH]C(Cl)C1CC1 + [H] (hydrogen atom) | 4.122 |
| C-Cl | OC[CH]C1CC1 + [Cl] (chlorine atom) | 3.690 |
| C-C | [CH2]O + Cl[CH]C1CC1 | 3.673 |